A relaxed molecule, calculated positions (Å). Atoms in the order of the SMILES, hydrogens last

COc1ccc(C=C=CC2CCC2)cc1:

atom  x (Å)  y (Å)  z (Å)
C1    3.63   0.35   -4.31
O2    2.50   0.94   -3.70
C3    1.87   0.20   -2.74
C4    0.74   0.79   -2.18
C5    0.03   0.13   -1.20
C6    0.43   -1.13  -0.75
C7    -0.31  -1.86  0.30
C8    -1.41  -1.42  0.88
C9    -2.48  -0.95  1.47
C10   -2.45  -0.09  2.70
C11   -1.09  0.36   3.28
C12   -1.75  1.72   3.62
C13   -2.82  1.41   2.56
C14   1.56   -1.70  -1.31
C15   2.29   -1.05  -2.31
H16   4.42   0.17   -3.58
H17   3.98   1.07   -5.05
H18   3.38   -0.58  -4.81
H19   0.43   1.77   -2.53
H20   -0.86  0.59   -0.77
H21   0.08   -2.83  0.59
H22   -3.45  -1.18  1.05
H23   -3.06  -0.54  3.48
H24   -0.35  0.46   2.49
H25   -0.67  -0.23  4.09
H26   -1.15  2.62   3.49
H27   -2.17  1.71   4.62
H28   -2.53  1.78   1.58
H29   -3.85  1.70   2.76
H30   1.89   -2.68  -0.98
H31   3.16   -1.52  -2.72

Double bonds: C7=C8, C8=C9
Aromatic bonds: C3:C4, C3:C15, C4:C5, C5:C6, C6:C14, C14:C15